Electron affinities of radicals (calculated, isolated molecules, 298.15 K, ±0.02 eV):

radical                                    anion                                       electron affinity (eV)
[NH]CCCc1ccc(N)cc1                         [NH-]CCCc1ccc(N)cc1                         0.920
C[N]c1cn[nH]c1C                            C[N-]c1cn[nH]c1C                            0.959
[NH]Cc1cccc(NC(=O)CN)c1                    [NH-]Cc1cccc(NC(=O)CN)c1                    1.033
N[CH]C(=O)Nc1cccc(CN)c1                    N[CH-]C(=O)Nc1cccc(CN)c1                    1.299
C=CC1CCC(=O)[C](CC)C1                      C=CC1CCC(=O)[C-](CC)C1                      1.624
[NH]c1ccc(CCCN)cc1                         [NH-]c1ccc(CCCN)cc1                         1.638
C=CC1C[CH]C(=O)C(CC)C1                     C=CC1C[CH-]C(=O)C(CC)C1                     1.736
NC(=O)[CH]C(O)=Cc1ccc(N)cc1                NC(=O)[CH-]C(O)=Cc1ccc(N)cc1                1.810
[NH]c1ccc(C=C(O)CC(N)=O)cc1                [NH-]c1ccc(C=C(O)CC(N)=O)cc1                1.903
CNC1=C(C)[N]N=C1                           CNc1cn[n-]c1C                               2.022
NC(=O)CC([O])=Cc1ccc(N)cc1                 NC(=O)CC([O-])=Cc1ccc(N)cc1                 2.339
NCC(=O)[N]c1cccc(CN)c1                     NCC(=O)[N-]c1cccc(CN)c1                     2.881
Cc1cc(Cl)cc(COC2(C)SCC2(Cl)C([NH])=O)c1Cl  Cc1cc(Cl)cc(COC2(C)SCC2(Cl)C([NH-])=O)c1Cl  3.466
[NH]C(=O)CC(O)=Cc1ccc(N)cc1                [NH-]C(=O)CC(O)=Cc1ccc(N)cc1                3.778